Geometry and vibrations, calculated (isolated molecules, Å, at the energy minimum)

CC(=O)NCO/C=C/B(O)O, C5H10BNO4

Vibrational wavenumbers, cm⁻¹: 30, 43, 48, 59, 87, 130, 138, 216, 249, 334, 343, 403, 464, 482, 504, 517, 575, 598, 608, 663, 669, 844, 853, 878, 990, 999, 1010, 1023, 1037, 1061, 1104, 1142, 1174, 1239, 1278, 1349, 1391, 1400, 1405, 1424, 1435, 1477, 1496, 1499, 1549, 1699, 1758, 3056, 3089, 3132, 3146, 3162, 3169, 3172, 3648, 3859, 3884
Zero-point energy: 437 kJ/mol
Entropy at 298.15 K (vibrations below 60 cm^-1 counted as 60): 472.0 J/(mol K)
Rotational constants (GHz): 1.762, 0.531, 0.451

21
C5H10BNO4
H -0.7120 -1.9006 -2.3610
O 4.1643 0.8004 1.2046
O -1.4343 -1.5213 0.4087
H 0.1082 0.0858 1.1659
H -2.4714 2.0664 0.0688
H -2.0043 0.7208 1.1485
H -2.0004 0.6537 -1.7869
C -1.7810 1.2436 0.2203
H -2.0265 -2.8674 -1.6916
O 2.6509 -0.9193 1.6447
H -2.3871 -1.4390 -2.6906
H 1.7430 -1.2129 1.5693
O -0.4966 1.8396 0.2795
C -1.7174 -1.8583 -1.9429
C 0.4836 1.0056 0.7279
N -1.9155 0.3010 -0.8506
C -1.6762 -1.0366 -0.6815
C 1.7816 1.3052 0.6440
B 2.8758 0.3531 1.1859
H 4.7592 0.1308 1.5480
H 2.0560 2.2494 0.1892

CC(=O)NCO/C=C/C(C)C, C8H15NO2

Vibrational wavenumbers, cm⁻¹: 32, 39, 43, 57, 96, 120, 150, 228, 232, 271, 282, 322, 363, 427, 450, 468, 477, 542, 603, 616, 680, 828, 868, 885, 929, 957, 968, 974, 985, 997, 1060, 1115, 1133, 1139, 1178, 1209, 1212, 1279, 1291, 1334, 1344, 1344, 1395, 1400, 1401, 1419, 1434, 1477, 1493, 1495, 1497, 1502, 1509, 1516, 1546, 1703, 1777, 3025, 3027, 3032, 3053, 3070, 3096, 3103, 3114, 3119, 3126, 3145, 3173, 3176, 3191, 3645
Zero-point energy: 593 kJ/mol
Entropy at 298.15 K (vibrations below 60 cm^-1 counted as 60): 482.3 J/(mol K)
Rotational constants (GHz): 2.056, 0.471, 0.412

26
C8H15NO2
H 0.4219 1.0650 -0.0596
H 2.6635 -2.8396 -0.2151
O 0.9641 -2.9141 -2.9288
O -1.1073 -0.3332 -1.8817
H -0.6646 -0.1001 2.6797
H 0.1103 3.3247 1.2806
C -1.4312 0.2766 -0.7120
H 0.3056 -0.6696 -3.2634
H 1.1220 -3.6885 -0.0659
N 1.0632 -1.1970 -1.4464
H -1.4594 3.5363 0.5042
H 0.5884 1.1409 2.5885
C -0.4902 0.9736 2.6228
C 1.2637 -2.5029 -1.8278
C 1.8926 -3.3725 -0.7688
H -0.8680 1.4335 3.5362
C -1.1607 1.5763 1.3899
H -1.3319 3.5531 2.2685
H 1.2057 -0.9687 -0.4788
H 2.3164 -4.2513 -1.2421
C -0.6383 0.9392 0.1345
C -0.9529 3.0889 1.3578
H -2.2339 1.3756 1.4480
H 0.6451 0.7030 -2.1675
C 0.2648 -0.3155 -2.2401
H -2.4889 0.1662 -0.5129

CC(=O)NCO/C=C\C(C)C, C8H15NO2

Vibrational wavenumbers, cm⁻¹: 18, 22, 45, 55, 76, 116, 138, 234, 246, 260, 264, 328, 377, 389, 422, 468, 540, 575, 607, 649, 709, 768, 834, 882, 931, 950, 954, 974, 989, 999, 1060, 1109, 1128, 1141, 1156, 1194, 1205, 1264, 1275, 1342, 1354, 1356, 1399, 1403, 1416, 1424, 1452, 1477, 1494, 1497, 1497, 1502, 1509, 1516, 1550, 1722, 1764, 3026, 3028, 3056, 3059, 3085, 3096, 3104, 3113, 3117, 3131, 3152, 3160, 3167, 3183, 3651
Zero-point energy: 593 kJ/mol
Entropy at 298.15 K (vibrations below 60 cm^-1 counted as 60): 484.6 J/(mol K)
Rotational constants (GHz): 2.156, 0.461, 0.432

26
C8H15NO2
C -1.0439 -1.9510 -0.8258
H 1.9921 -0.4141 0.8938
H -1.6721 -0.0522 0.5849
H -2.0285 -2.0669 -0.3761
C 2.4308 1.6470 1.2909
C -0.6101 -0.2334 0.6991
H 3.0289 -0.2729 3.1559
O -3.1874 -0.2486 -1.4112
H 1.6261 0.6248 3.7397
H -0.2698 1.4147 1.8853
C -2.2660 -0.3238 -2.2009
H 2.2519 1.9861 0.2713
C -2.1906 0.5267 -3.4425
H 3.5032 1.4998 1.4221
C 1.6663 0.3604 1.5898
H -3.1984 0.7263 -3.7915
C 0.1938 0.5651 1.3982
N -1.2127 -1.1810 -2.0231
H -0.4419 -1.1258 -2.6638
C 1.9590 -0.1176 3.0119
H 2.1170 2.4420 1.9702
O -0.1370 -1.3682 0.0868
H -1.6099 0.0578 -4.2341
H -0.6185 -2.9192 -1.0705
H -1.7237 1.4762 -3.1830
H 1.4415 -1.0521 3.2226